Geometry, calculated (gas phase, Å, at the energy minimum)

C/C=C/c1ccco1, C7H8O

Rotational constants (GHz): 7.539, 1.116, 0.978

16
C/C=C/c1ccco1
C 2.123 1.948 -1.120
C 1.271 1.074 -0.260
C 0.239 0.357 -0.720
C -0.601 -0.499 0.085
C -1.670 -1.282 -0.235
C -2.100 -1.900 0.980
C -1.263 -1.447 1.944
O -0.343 -0.594 1.421
H 3.167 1.635 -1.083
H 2.090 2.984 -0.779
H 1.793 1.919 -2.157
H 1.511 1.021 0.795
H -0.020 0.393 -1.772
H -2.092 -1.398 -1.217
H -2.917 -2.586 1.117
H -1.188 -1.627 3.000

C/C=C\c1ccco1, C7H8O

Rotational constants (GHz): 5.349, 1.435, 1.140

16
C/C=C\c1ccco1
C 0.857 -2.002 -1.233
C -0.573 -1.567 -1.184
C -1.108 -0.513 -0.549
C -0.478 0.504 0.263
C -1.039 1.559 0.922
C 0.026 2.253 1.572
C 1.156 1.573 1.260
O 0.873 0.506 0.465
H 1.505 -1.372 -0.637
H 0.944 -3.030 -0.877
H 1.215 -1.995 -2.264
H -1.268 -2.189 -1.736
H -2.178 -0.369 -0.633
H -2.087 1.802 0.937
H -0.037 3.134 2.184
H 2.191 1.707 1.509

C/C=C/c1cccs1, C7H8S

Rotational constants (GHz): 4.918, 0.997, 0.833

16
C/C=C/c1cccs1
C 2.921 -0.591 -1.125
C 1.699 -0.536 -0.269
C 0.570 0.094 -0.614
C -0.643 0.172 0.183
C -1.813 0.796 -0.170
C -2.825 0.695 0.822
C -2.409 -0.006 1.915
S -0.790 -0.544 1.747
H 3.779 -0.158 -0.609
H 3.182 -1.622 -1.367
H 2.771 -0.047 -2.056
H 1.747 -1.046 0.688
H 0.519 0.602 -1.571
H -1.934 1.308 -1.113
H -3.812 1.120 0.728
H -2.962 -0.236 2.810